Conformers, computed (isolated molecules, atoms numbered as in the SMILES, hydrogens last, ±0.4 kJ/mol):

CC(=O)CCc1cccc(-c2ccccc2)c1

| conformer | shape | relative energy (kJ/mol) |
| --- | --- | --- |
| 1 | C1-C2-C4-C5 160°; C2-C4-C5-C6 -71°; C4-C5-C6-C7 -80°; C9-C10-C11-C12 143° | 0.00 |
| 2 | C1-C2-C4-C5 -125°; C2-C4-C5-C6 63°; C4-C5-C6-C7 85°; C9-C10-C11-C12 -143° | 0.82 |
| 3 | C1-C2-C4-C5 111°; C2-C4-C5-C6 -61°; C4-C5-C6-C7 98°; C9-C10-C11-C12 142° | 2.28 |
| 4 | C1-C2-C4-C5 -130°; C2-C4-C5-C6 67°; C4-C5-C6-C7 86°; C9-C10-C11-C12 142° | 2.62 |
| 5 | C1-C2-C4-C5 -180°; C2-C4-C5-C6 -180°; C4-C5-C6-C7 87°; C9-C10-C11-C12 -39° | 2.93 |

N#C[C@@H]1CC[C@@H]2CCN[C@@H]21

| conformer | shape | relative energy (kJ/mol) |
| --- | --- | --- |
| 1 | differs in other angles | 0.00 |
| 2 | differs in other angles | 9.94 |
| 3 | differs in other angles | 11.45 |

N#C[C@@H]1CC[C@H]2CCN[C@@H]21

| conformer | shape | relative energy (kJ/mol) |
| --- | --- | --- |
| 1 | differs in other angles | 0.00 |
| 2 | differs in other angles | 2.34 |

COc1ccc(C(CCC(C)=O)(OC)OC)cc1

| conformer | shape | relative energy (kJ/mol) |
| --- | --- | --- |
| 1 | C1-O2-C3-C4 -179°; C5-C6-C7-C8 67°; C6-C7-C8-C9 58°; C7-C8-C9-C10 -92°; C8-C9-C10-C11 150° | 0.00 |
| 2 | C1-O2-C3-C4 180°; C5-C6-C7-C8 -111°; C6-C7-C8-C9 62°; C7-C8-C9-C10 178°; C8-C9-C10-C11 177° | 0.06 |
| 3 | C1-O2-C3-C4 -180°; C5-C6-C7-C8 69°; C6-C7-C8-C9 63°; C7-C8-C9-C10 175°; C8-C9-C10-C11 89° | 2.51 |
| 4 | C1-O2-C3-C4 -1°; C5-C6-C7-C8 94°; C6-C7-C8-C9 59°; C7-C8-C9-C10 66°; C8-C9-C10-C11 54° | 5.22 |
| 5 | C1-O2-C3-C4 0°; C5-C6-C7-C8 92°; C6-C7-C8-C9 -71°; C7-C8-C9-C10 -80°; C8-C9-C10-C11 136° | 7.05 |

CC(=O)[C@@H](O)C[C@@H]1O[C@@H]1Sc1snnc1[N+](=O)[O-]

| conformer | shape | relative energy (kJ/mol) |
| --- | --- | --- |
| 1 | C1-C2-C4-O5 163°; C2-C4-O5-H23 7°; C2-C4-C6-C7 -69°; C4-C6-C7-O8 168°; O8-C9-S10-C11 70°; hydrogen bond O5-H···O3 2.00 Å | 0.00 |
| 2 | C1-C2-C4-O5 172°; C2-C4-O5-H23 -1°; C2-C4-C6-C7 -85°; C4-C6-C7-O8 162°; O8-C9-S10-C11 -175°; hydrogen bond O5-H···O3 1.98 Å | 0.98 |
| 3 | C1-C2-C4-O5 -178°; C2-C4-O5-H23 -9°; C2-C4-C6-C7 -177°; C4-C6-C7-O8 -179°; O8-C9-S10-C11 -139°; hydrogen bond O5-H···O3 1.98 Å | 14.14 |
| 4 | C1-C2-C4-O5 -179°; C2-C4-O5-H23 -3°; C2-C4-C6-C7 180°; C4-C6-C7-O8 -73°; O8-C9-S10-C11 52°; hydrogen bond O5-H···O3 1.97 Å | 15.81 |
| 5 | C1-C2-C4-O5 163°; C2-C4-O5-H23 8°; C2-C4-C6-C7 -77°; C4-C6-C7-O8 157°; O8-C9-S10-C11 46°; hydrogen bond O5-H···O3 2.01 Å | 16.95 |

CC(=O)[C@@H](O)C[C@H]1O[C@H]1Sc1snnc1[N+](=O)[O-]

| conformer | shape | relative energy (kJ/mol) |
| --- | --- | --- |
| 1 | C1-C2-C4-O5 -179°; C2-C4-O5-H23 -5°; C2-C4-C6-C7 -62°; C4-C6-C7-O8 83°; O8-C9-S10-C11 155°; hydrogen bond O5-H···O3 1.97 Å | 0.00 |
| 2 | C1-C2-C4-O5 -179°; C2-C4-O5-H23 -5°; C2-C4-C6-C7 -62°; C4-C6-C7-O8 81°; O8-C9-S10-C11 -77°; hydrogen bond O5-H···O3 1.97 Å | 11.24 |
| 3 | C1-C2-C4-O5 -179°; C2-C4-O5-H23 -3°; C2-C4-C6-C7 -179°; C4-C6-C7-O8 -158°; O8-C9-S10-C11 -74°; hydrogen bond O5-H···O3 1.98 Å | 15.77 |
| 4 | C1-C2-C4-O5 -179°; C2-C4-O5-H23 -6°; C2-C4-C6-C7 -60°; C4-C6-C7-O8 90°; O8-C9-S10-C11 -60°; hydrogen bond O5-H···O3 1.96 Å | 16.01 |
| 5 | C1-C2-C4-O5 -177°; C2-C4-O5-H23 -9°; C2-C4-C6-C7 -62°; C4-C6-C7-O8 178°; O8-C9-S10-C11 140°; hydrogen bond O5-H···O3 2.00 Å | 16.30 |